Calculated heats of reaction (isolated molecules, 298.15 K, ±0.03 eV)

reaction: type, heat of reaction (eV), ΔG (eV)
- Cc1cccc2cc(S)[nH]c12 + O[N+](=O)[O-] → Cc1cc([N+](=O)[O-])cc2cc(S)[nH]c12 + O: nitration of the aromatic ring with nitric acid, -1.400, -1.339